Vibrations of C#CCC[C@@H](O)[C@@H](O)c1ccc(Cl)cc1, C12H13ClO2 (calculated, gas phase, harmonic)

Frequencies (harmonic, cm-1): 23, 35, 47, 83, 97, 146, 177, 192, 225, 273, 286, 301, 304, 319, 340, 410, 417, 450, 489, 508, 523, 566, 639, 641, 651, 695, 700, 744, 786, 834, 844, 854, 872, 957, 966, 970, 990, 1035, 1041, 1081, 1097, 1116, 1119, 1147, 1190, 1194, 1222, 1227, 1254, 1297, 1316, 1327, 1339, 1358, 1364, 1383, 1431, 1440, 1450, 1483, 1487, 1533, 1623, 1650, 2172, 2965, 3039, 3059, 3063, 3103, 3117, 3171, 3206, 3213, 3222, 3463, 3791, 3843
Zero-point energy: 140.1 kcal/mol
Entropy at 298.15 K (vibrations below 60 cm^-1 counted as 60): 513.8 J/(mol K)
Rotational constants (GHz): 0.826, 0.282, 0.236